Isomers (computed, gas phase, 298.15 K, ±0.9 kJ/mol)

C15H19ClO

isomer: enthalpy above the lowest of these (kJ/mol)
C=C[C@H](O/C=C\c1ccc(Cl)cc1)C(C)(C)C: 0.0
C=C[C@H](O/C=C/c1ccc(Cl)cc1)C(C)(C)C: 5.8

C5H10N2O2S

CO/C(CS)=N/CC(N)=O: 0.0
CO/C(CS)=N\CC(N)=O: 12.9

C9H16N2O2

C[C@](CO)(CC#N)[C@]1(O)CCNC1: 0.0
C[C@](CO)(CC#N)[C@@]1(O)CCNC1: 2.7

C8H7ClOS

O=C[C@H](/C=C\Cl)c1cccs1: 0.0
O=C[C@H](/C=C/Cl)c1cccs1: 3.7